Calculated electron affinities of radicals (isolated molecules, 298.15 K, machine-learned potential, ±1.8 kJ/mol)

| radical | anion | electron affinity (kJ/mol) |
| --- | --- | --- |
| [O]CCC1COO1 | [O-]CCC1COO1 | 231.1 |
| [O]B(O)C1COO1 | [O-]B(O)C1COO1 | 322.7 |